Bond strengths (computed, isolated molecules, 298.15 K, ±0.5 kcal/mol)

N#CCS(=O)(=O)NCC(F)(F)F:

bond	radicals formed	bond dissociation enthalpy (kcal/mol)
C-C	[C]#N + [CH2]S(=O)(=O)NCC(F)(F)F	117.1
C-S	[CH2]C#N + O=[S](=O)NCC(F)(F)F	62.7
N-S	N#CC[S](=O)=O + [NH]CC(F)(F)F	77.2
C-N	N#CCS([NH])(=O)=O + [CH2]C(F)(F)F	91.2
C-C	[CH2]NS(=O)(=O)CC#N + F[C](F)F	93.6
C-F	N#CCS(=O)(=O)NC[C](F)F + fluorine atom, [F]	127.7
C-H	N#C[CH]S(=O)(=O)NCC(F)(F)F + hydrogen atom, [H]	96.4
N-H	N#CCS(=O)(=O)[N]CC(F)(F)F + hydrogen atom, [H]	104.6
C-H	N#CCS(=O)(=O)N[CH]C(F)(F)F + hydrogen atom, [H]	97.8

N#CCS(=O)(=O)NCC(N)=O:

bond	radicals formed	bond dissociation enthalpy (kcal/mol)
C-C	[C]#N + [CH2]S(=O)(=O)NCC(N)=O	119.5
C-S	[CH2]C#N + NC(=O)CN[S](=O)=O	64.5
N-S	N#CC[S](=O)=O + [NH]CC(N)=O	77.9
C-N	N#CCS([NH])(=O)=O + [CH2]C(N)=O	90.3
C-C	[CH2]NS(=O)(=O)CC#N + N[C]=O	85.2
C-N	N#CCS(=O)(=O)NC[C]=O + amino radical, [NH2]	103.0
C-H	N#C[CH]S(=O)(=O)NCC(N)=O + hydrogen atom, [H]	96.2
N-H	N#CCS(=O)(=O)[N]CC(N)=O + hydrogen atom, [H]	105.1
C-H	N#CCS(=O)(=O)N[CH]C(N)=O + hydrogen atom, [H]	88.8
N-H	N#CCS(=O)(=O)NCC([NH])=O + hydrogen atom, [H]	113.4

N#CCS(=O)(=O)NCC1CC1:

bond	radicals formed	bond dissociation enthalpy (kcal/mol)
C-C	[C]#N + [CH2]S(=O)(=O)NCC1CC1	118.6
C-S	[CH2]C#N + O=[S](=O)NCC1CC1	63.0
N-S	N#CC[S](=O)=O + [NH]CC1CC1	79.0
C-N	N#CCS([NH])(=O)=O + [CH2]C1CC1	90.1
C-C	[CH2]NS(=O)(=O)CC#N + [CH]1CC1	95.8
C-H	N#C[CH]S(=O)(=O)NCC1CC1 + hydrogen atom, [H]	95.5
N-H	N#CCS(=O)(=O)[N]CC1CC1 + hydrogen atom, [H]	103.0
C-H	N#CCS(=O)(=O)N[CH]C1CC1 + hydrogen atom, [H]	94.3
C-H	N#CCS(=O)(=O)NC[C]1CC1 + hydrogen atom, [H]	107.4
C-H	N#CCS(=O)(=O)NCC1[CH]C1 + hydrogen atom, [H]	109.1